# Tautomers (computed, isolated molecules, 298.15 K, machine-learned potential, ±1.7 kJ/mol)

{"tautomer_a": "O=C1N=NC(=CO)S1", "tautomer_b": "O=Cc1nnc(O)s1", "delta_h_a_to_b_kj_per_mol": -42, "delta_g_a_to_b_kj_per_mol": -42, "b_at_equilibrium": ">99"}
{"tautomer_a": "O=Cc1n[nH]c(=O)s1", "tautomer_b": "O=Cc1nnc(O)s1", "delta_h_a_to_b_kj_per_mol": 48, "delta_g_a_to_b_kj_per_mol": 49, "b_at_equilibrium": "<1"}
{"tautomer_a": "O=CC1N=NC(=O)S1", "tautomer_b": "O=Cc1nnc(O)s1", "delta_h_a_to_b_kj_per_mol": -59, "delta_g_a_to_b_kj_per_mol": -55, "b_at_equilibrium": ">99"}
{"tautomer_a": "OC1CCC(O)C(=S)C1", "tautomer_b": "O=C1CCC(O)CC1S", "delta_h_a_to_b_kj_per_mol": -34, "delta_g_a_to_b_kj_per_mol": -36, "b_at_equilibrium": ">99"}
{"tautomer_a": "OC1=CCC(O)CC1S", "tautomer_b": "O=C1CCC(O)CC1S", "delta_h_a_to_b_kj_per_mol": -35, "delta_g_a_to_b_kj_per_mol": -37, "b_at_equilibrium": ">99"}
{"tautomer_a": "OC1C=C(S)C(O)CC1", "tautomer_b": "O=C1CCC(O)CC1S", "delta_h_a_to_b_kj_per_mol": -52, "delta_g_a_to_b_kj_per_mol": -51, "b_at_equilibrium": ">99"}
{"tautomer_a": "OC1=C(S)CC(O)CC1", "tautomer_b": "O=C1CCC(O)CC1S", "delta_h_a_to_b_kj_per_mol": -19, "delta_g_a_to_b_kj_per_mol": -20, "b_at_equilibrium": ">99"}
{"tautomer_a": "C=COC(C=CCF)=CO", "tautomer_b": "C=COC(C=O)C=CCF", "delta_h_a_to_b_kj_per_mol": -4, "delta_g_a_to_b_kj_per_mol": -5, "b_at_equilibrium": 87}
{"tautomer_a": "N=C(O)N1CCC(C2CC2)CC1", "tautomer_b": "NC(=O)N1CCC(C2CC2)CC1", "delta_h_a_to_b_kj_per_mol": -61, "delta_g_a_to_b_kj_per_mol": -61, "b_at_equilibrium": ">99"}